Reaction enthalpies from bond strengths, calculated (gas phase, 298.15 K, bond dissociation enthalpies in kcal/mol, machine-learned potential, ±0.4 kcal/mol)

CC(S)C(=O)O + water (O) -> CC(O)S + formic acid (O=CO)
Broken: C-C in CC(S)C(=O)O 84.8, O-H in water (O) 118.6
Formed: C-O in CC(O)S 91.3, C-H in formic acid (O=CO) 98.4
ΔH = 203.4 - 189.7 = 13.7 kcal/mol